Calculated geometry (gas phase, Å, at the energy minimum)

43
C17H19N5OS
C 3.5145 -3.8866 0.6867
N 1.2497 -0.9836 0.7931
H -2.4121 2.9103 -3.7201
C 2.1348 -2.3203 2.5564
C 2.0114 -2.0132 1.1924
H 4.5539 -4.8824 -2.3801
N 1.4863 -1.5850 3.4924
H -3.4881 0.9760 0.5987
C -0.5134 1.0650 0.1460
H 4.2362 -4.9946 2.4101
C 2.6378 -2.5791 -1.1537
C 3.6164 -4.1680 2.0915
C 4.0416 -4.3138 -1.6157
C -2.8692 3.6755 -3.0932
C 2.7179 -2.8200 0.2310
O -1.5940 2.8962 1.1829
H -3.3248 2.3206 -1.5093
H -0.8839 4.0860 -1.1230
H -3.5248 4.0700 0.2862
H -3.8981 3.8161 -3.4234
H 3.0036 -3.5973 4.0588
H -2.3346 4.6134 -3.2566
C -3.5476 4.3233 -0.7707
C -2.8247 3.2867 -1.6209
C -1.3584 3.1033 -1.1957
C -3.0359 -0.0131 0.5664
C -1.1870 2.4272 0.1403
H -3.7783 -0.7384 0.2424
C 0.6498 -0.3283 1.7737
H -4.5868 4.4109 -1.0878
N 3.2754 -3.2940 -2.0628
N 0.7402 -0.5940 3.1140
H -0.8322 2.5278 -1.9575
H -2.6793 -0.2912 1.5556
N -0.1340 0.7323 1.4729
C 2.9474 -3.4108 2.9957
C 4.1882 -4.6430 -0.2876
H 4.8154 -5.4738 0.0048
S -1.6947 -0.1079 -0.6336
H 0.3437 1.0495 -0.5264
H -0.6041 1.2121 2.2247
H 2.0193 -1.7654 -1.5081
H -3.0775 5.3016 -0.8905
SMILES: CS[C@H](Nc1nnc2ccc3ccncc3c2n1)C(=O)CC(C)C

44
C14H21N5O3S
C -2.9280 -0.2963 2.3830
C 1.6703 0.1461 -2.3960
C -2.8987 0.5159 3.6174
H -4.4323 2.0469 1.2269
H 1.2816 -0.5597 -5.5873
H 2.4048 -0.6147 0.8868
C -5.0878 1.4355 1.8429
H -0.6947 1.4228 2.5977
C 0.7327 0.0876 -0.2336
H -0.1187 -0.3239 -0.7758
N -2.8999 1.1674 4.5740
C 2.5850 0.8447 -3.3056
H -0.2388 1.9541 0.1821
C 2.8508 0.4828 -4.6095
N 1.4077 -2.6922 2.2359
H 4.1835 1.5180 -5.8945
C 0.3020 1.1787 0.7274
H -6.0999 1.5047 1.4518
N 4.0078 2.3079 -4.0208
H -2.3808 1.1152 0.8847
H -5.0737 1.7820 2.8730
H 2.2289 -2.3064 2.6880
C 1.4798 -1.0289 0.4715
N 3.7331 1.4192 -5.0015
O -2.6047 -1.6376 2.6595
C 0.2156 -0.5129 2.5656
H 0.8545 -3.1244 2.9652
H 2.8253 -0.5793 -6.4582
N 3.3093 1.9585 -2.9898
C -1.9385 0.2315 1.3478
H -3.2783 -1.9935 3.2493
H 1.7485 -1.8107 -0.2372
O 1.5988 0.7246 -1.1975
H -0.2464 -2.0837 1.1759
S -4.6460 -0.3071 1.7363
H -1.8953 -0.5406 0.5794
C -0.5490 0.6186 1.8718
H 1.1191 -0.0850 3.0130
C 2.3613 -0.6211 -5.4746
C 0.6462 -1.6192 1.6029
H 1.2011 1.6410 1.1404
O 1.0557 -0.8433 -2.7287
H 2.5803 -1.5824 -5.0167
H -0.3722 -0.9408 3.3772
SMILES: CS[C@](O)(C#N)C[C@H]1C[C@H](N)C[C@H](OC(=O)c2nn[nH]c2C)C1

44
C14H21N5O3S
C -0.1149 -2.6361 1.1773
H 2.1760 0.4882 2.3848
N -0.0957 0.8394 -3.8856
H 0.6721 -1.6644 -3.5794
C -1.6158 -2.3537 1.3067
H 0.6125 0.7058 -4.5869
H 0.0279 -4.0632 2.6281
H 0.5536 -1.6690 2.9833
H 0.1499 -2.5893 0.1183
C 0.7146 -1.5807 1.9015
H -0.4707 -2.0219 -2.2749
O -3.0063 1.0964 -0.4949
O -1.7100 -0.7521 -0.4529
H 1.2104 2.9712 -1.8606
C 1.2553 0.9166 1.9855
H -1.9164 -2.5286 2.3444
S 0.2235 2.8268 0.3287
C -1.1442 0.0671 1.7378
H 2.2276 3.4604 1.9744
C -1.4373 0.7130 -2.2364
H -1.3317 -0.0742 2.8067
C 0.8900 3.6864 -1.1063
O 2.6851 2.8152 1.4260
N 2.7375 0.6746 -1.1314
C 0.2401 -1.2934 -2.6514
N -1.6369 1.9011 -2.8828
H -0.2324 -4.6791 1.1495
H 1.7708 -1.7799 1.7146
H -3.0551 -0.7445 1.1188
H 1.7096 4.3407 -0.8240
H 1.0450 -1.1821 -1.9254
C 1.6964 1.9412 0.9270
H -2.1798 -3.0506 0.6835
C 2.3150 1.2387 -0.2142
C -1.9941 -0.9261 0.9579
H 0.0636 4.2693 -1.5052
C -2.1620 0.4040 -0.9947
N 0.2754 -3.9610 1.6507
N -0.8213 1.9774 -3.8831
H 0.4410 -0.1730 0.3475
C -0.4327 0.0132 -2.8773
H -1.4468 1.0806 1.4829
C 0.3333 -0.1778 1.4358
H 0.7779 1.4733 2.7961
SMILES: CS[C@](O)(C#N)C[C@H]1C[C@@H](N)C[C@H](OC(=O)c2nn[nH]c2C)C1

44
C14H21N5O3S
S 0.0383 3.3426 -3.9522
H 2.0483 -5.2408 0.0136
C -2.3229 1.6975 0.4055
C -1.3437 1.1523 -0.6355
C -0.8630 2.3137 -1.5079
O 0.3126 -1.3288 1.6729
N 3.3966 -3.1993 3.4910
H 0.4690 -0.0417 -0.6794
H 1.6981 4.0757 -2.3750
H -1.8115 2.4481 1.0213
H -1.7288 2.9000 -1.8178
H 0.3725 1.0896 0.6690
H -1.2538 -1.4562 0.3371
H 0.1678 4.9748 -2.1671
H -4.2250 0.4801 2.8392
H -3.3284 1.8306 2.8825
H 3.1150 -4.0426 -0.6818
H 1.2289 5.3237 -3.5418
C 2.8879 -3.8930 1.4229
N 2.4032 -2.4757 3.0868
C 0.9752 -2.2854 1.0235
C -1.7154 -0.1440 1.9853
C 2.0586 -2.8666 1.8246
O 0.7289 -2.6609 -0.1011
H -1.1675 0.5407 2.6399
N -1.3967 0.0979 -4.1405
H 1.6795 1.3078 -3.2077
C -0.0952 1.9418 -2.7782
C 0.8585 4.5412 -2.8845
C -2.8659 0.6081 1.3186
H 3.8004 -5.4037 0.2260
H -3.1600 2.1983 -0.0826
C -0.2068 0.3955 0.0513
C -0.8309 0.9104 -3.5427
N -3.8155 1.1996 2.2566
H -0.2105 2.9645 -0.9227
C 2.9752 -4.6958 0.1758
H 4.4445 -4.7118 2.6084
O 1.1764 1.4679 -2.4026
H -3.4305 -0.0978 0.7014
H -2.0999 -0.9550 2.6059
H -1.8918 0.4497 -1.2738
C -0.7629 -0.6958 0.9468
N 3.6913 -4.0572 2.4892
SMILES: CS[C@](O)(C#N)C[C@@H]1C[C@H](N)C[C@H](OC(=O)c2nn[nH]c2C)C1